# Bond dissociation enthalpies (computed, isolated molecules, 298.15 K, machine-learned potential, ±2 kJ/mol)

## CSc1ccc(C(N)=O)nc1

bond,radicals formed,bond dissociation enthalpy (kJ/mol)
N-H,CSc1ccc(C([NH])=O)nc1 + hydrogen atom ([H]),485.5
C-H,CSc1c[c]c(C(N)=O)nc1 + hydrogen atom ([H]),482.4
C-H,CSc1[c]cc(C(N)=O)nc1 + hydrogen atom ([H]),467.7
C-H,CSc1[c]nc(C(N)=O)cc1 + hydrogen atom ([H]),448.5
C-N,CSc1ccc([C]=O)nc1 + amino radical ([NH2]),437.7
C-C,CSc1cc[c]nc1 + N[C]=O,422.4
C-H,[CH2]Sc1ccc(C(N)=O)nc1 + hydrogen atom ([H]),395.4
C-S,C[S] + NC(=O)c1cc[c]cn1,365.4
C-S,methyl radical ([CH3]) + NC(=O)c1ccc([S])cn1,286.4

## CC(C)(C)c1cc(C(=O)O)on1

bond,radicals formed,bond dissociation enthalpy (kJ/mol)
C-H,CC(C)(C)c1[c]c(C(=O)O)on1 + hydrogen atom ([H]),509.0
O-H,CC(C)(C)c1cc(C([O])=O)on1 + hydrogen atom ([H]),465.5
C-O,CC(C)(C)c1cc([C]=O)on1 + hydroxyl radical ([OH]),458.6
C-C,CC(C)(C)c1c[c]on1 + O=[C]O,453.9
C-C,tert-butyl radical (C[C](C)C) + O=C(O)c1c[c]no1,449.7
C-H,[CH2]C(C)(C)c1cc(C(=O)O)on1 + hydrogen atom ([H]),430.0
C-C,methyl radical ([CH3]) + C[C](C)c1cc(C(=O)O)on1,326.4

## COc1ccc(CS(C)=O)cc1

bond,radicals formed,bond dissociation enthalpy (kJ/mol)
C-H,COc1[c]cc(CS(C)=O)cc1 + hydrogen atom ([H]),471.1
C-H,COc1c[c]c(CS(C)=O)cc1 + hydrogen atom ([H]),470.2
C-C,COc1cc[c]cc1 + [CH2]S(C)=O,440.2
C-O,methoxy radical (C[O]) + CS(=O)Cc1cc[c]cc1,427.3
C-H,[CH2]S(=O)Cc1ccc(OC)cc1 + hydrogen atom ([H]),424.5
C-H,[CH2]Oc1ccc(CS(C)=O)cc1 + hydrogen atom ([H]),409.1
C-H,COc1ccc([CH]S(C)=O)cc1 + hydrogen atom ([H]),378.6
C-O,methyl radical ([CH3]) + CS(=O)Cc1ccc([O])cc1,271.3
C-S,COc1ccc(C[S]=O)cc1 + methyl radical ([CH3]),231.2
C-S,[CH2]c1ccc(OC)cc1 + C[S]=O,181.0

## CC(=O)ONC(N)=O

bond,radicals formed,bond dissociation enthalpy (kJ/mol)
N-H,CC(=O)ONC([NH])=O + hydrogen atom ([H]),464.7
C-H,[CH2]C(=O)ONC(N)=O + hydrogen atom ([H]),413.1
C-N,CC(=O)ON[C]=O + amino radical ([NH2]),411.2
C-C,methyl radical ([CH3]) + NC(=O)NO[C]=O,401.0
N-H,CC(=O)O[N]C(N)=O + hydrogen atom ([H]),390.5
C-N,CC(=O)O[NH] + N[C]=O,330.8
C-O,acetyl radical (C[C]=O) + NC(=O)N[O],274.0
N-O,CC([O])=O + [NH]C(N)=O,243.1

## N#CC1CC(=O)OC1=O

bond,radicals formed,bond dissociation enthalpy (kJ/mol)
C-C,[C]#N + O=C1[CH]CC(=O)O1,445.9
C-H,N#CC1[CH]C(=O)OC1=O + hydrogen atom ([H]),405.5
C-H,N#C[C]1CC(=O)OC1=O + hydrogen atom ([H]),365.0

## O=C(O)c1cocc1-c1ccccc1

bond,radicals formed,bond dissociation enthalpy (kJ/mol)
C-C,O=C(O)c1[c]coc1 + phenyl radical ([c]1ccccc1),521.7
C-H,O=C(O)c1co[c]c1-c1ccccc1 + hydrogen atom ([H]),505.4
C-H,O=C(O)c1[c]occ1-c1ccccc1 + hydrogen atom ([H]),504.4
C-H,O=C(O)c1cocc1-c1cc[c]cc1 + hydrogen atom ([H]),472.2
C-H,O=C(O)c1cocc1-c1[c]cccc1 + hydrogen atom ([H]),471.6
C-H,O=C(O)c1cocc1-c1c[c]ccc1 + hydrogen atom ([H]),471.5
C-C,O=[C]O + [c]1cocc1-c1ccccc1,468.5
O-H,[O]C(=O)c1cocc1-c1ccccc1 + hydrogen atom ([H]),458.6
C-O,O=[C]c1cocc1-c1ccccc1 + hydroxyl radical ([OH]),453.2